Calculated positions (Å), relaxed molecules. Atoms in the order of the SMILES, hydrogens last

O=[N+]([O-])c1ccc([C@H]2C[C@@H]2CO)cc1:

Double bond: O1=N2
Aromatic bonds: C4:C5, C4:C14, C5:C6, C6:C7, C7:C13, C13:C14

Angles: O1–N2–O3 125°, O1–N2–C4 118°, O3–N2–C4 118°, N2–C4–C5 119°, N2–C4–C14 119°, C5–C4–C14 122°, C4–C5–C6 119°, C5–C6–C7 121°, C6–C7–C8 122°, C6–C7–C13 119°, C8–C7–C13 119°, C7–C8–C9 121°, C7–C8–C10 121°, C9–C8–C10 59°, C8–C9–C10 60°, C8–C10–C9 60°, C8–C10–C11 119°, C9–C10–C11 119°, C10–C11–O12 112°, C7–C13–C14 121°, C4–C14–C13 119°

atom x y z
O1 2.641 4.456 -1.006
N2 2.899 3.268 -1.149
O3 3.969 2.833 -1.549
C4 1.851 2.300 -0.819
C5 2.114 0.946 -0.975
C6 1.120 0.035 -0.659
C7 -0.126 0.461 -0.187
C8 -1.202 -0.493 0.162
C9 -1.391 -1.767 -0.630
C10 -0.882 -1.831 0.777
C11 -1.784 -2.368 1.850
O12 -1.753 -3.782 1.920
C13 -0.353 1.832 -0.045
C14 0.629 2.760 -0.358
H15 3.079 0.629 -1.337
H16 1.323 -1.021 -0.779
H17 -2.112 -0.024 0.514
H18 -0.700 -1.948 -1.439
H19 -2.409 -2.080 -0.815
H20 0.169 -2.055 0.906
H21 -2.804 -2.006 1.678
H22 -1.467 -2.017 2.830
H23 -1.958 -4.123 1.047
H24 -1.313 2.176 0.317
H25 0.463 3.821 -0.252

NCCCc1ccc(F)cc1:

Aromatic bonds: C5:C6, C5:C11, C6:C7, C7:C8, C8:C10, C10:C11

Angles: N1–C2–C3 111°, C2–C3–C4 114°, C3–C4–C5 113°, C4–C5–C6 121°, C4–C5–C11 121°, C6–C5–C11 118°, C5–C6–C7 121°, C6–C7–C8 118°, C7–C8–F9 119°, C7–C8–C10 122°, F9–C8–C10 119°, C8–C10–C11 119°, C5–C11–C10 121°

atom x y z
N1 1.506 2.407 -0.396
C2 0.093 2.207 -0.071
C3 -0.620 1.494 -1.208
C4 -0.034 0.117 -1.535
C5 -0.109 -0.833 -0.371
C6 -1.290 -1.520 -0.088
C7 -1.387 -2.371 1.007
C8 -0.278 -2.525 1.819
F9 -0.360 -3.350 2.879
C10 0.910 -1.863 1.575
C11 0.984 -1.016 0.475
H12 1.595 3.054 -1.170
H13 1.990 2.829 0.385
H14 -0.437 3.141 0.148
H15 0.045 1.593 0.829
H16 -0.579 2.119 -2.105
H17 -1.676 1.388 -0.946
H18 1.006 0.238 -1.835
H19 -0.574 -0.304 -2.384
H20 -2.148 -1.394 -0.736
H21 -2.295 -2.912 1.229
H22 1.753 -2.015 2.234
H23 1.902 -0.480 0.269

NC(=O)C[C@H](F)C=O:

Double bonds: C2=O3, C7=O8

Angles: N1–C2–O3 123°, N1–C2–C4 116°, O3–C2–C4 122°, C2–C4–C5 110°, C4–C5–F6 110°, C4–C5–C7 112°, F6–C5–C7 109°, C5–C7–O8 121°

C5 [C@H]: H13, F6, C7 anticlockwise seen from C4

atom x y z
N1 0.831 1.296 1.805
C2 0.525 0.814 0.578
O3 0.953 1.302 -0.449
C4 -0.420 -0.372 0.559
C5 -0.267 -1.145 -0.729
F6 1.004 -1.685 -0.806
C7 -0.522 -0.274 -1.948
O8 -1.599 0.232 -2.129
H9 1.401 2.120 1.867
H10 0.454 0.893 2.640
H11 -0.253 -1.029 1.412
H12 -1.443 0.005 0.612
H13 -0.978 -1.972 -0.757
H14 0.314 -0.185 -2.655

O=[N+]([O-])NC/C=C/Cc1ccccc1:

Double bonds: O1=N2, C6=C7
Aromatic bonds: C9:C10, C9:C14, C10:C11, C11:C12, C12:C13, C13:C14

Angles: O1–N2–O3 127°, O1–N2–N4 117°, O3–N2–N4 116°, N2–N4–C5 115°, N4–C5–C6 113°, C5–C6–C7 123°, C6–C7–C8 126°, C7–C8–C9 114°, C8–C9–C10 121°, C8–C9–C14 120°, C10–C9–C14 119°, C9–C10–C11 121°, C10–C11–C12 120°, C11–C12–C13 120°, C12–C13–C14 120°, C9–C14–C13 121°

C6=C7 E: C5 and C8 on opposite sides

atom x y z
O1 1.160 0.789 -3.648
N2 1.352 1.753 -2.932
O3 0.805 2.840 -3.016
N4 2.327 1.636 -1.953
C5 2.497 0.289 -1.396
C6 1.283 -0.199 -0.670
C7 0.525 -1.198 -1.123
C8 -0.727 -1.712 -0.469
C9 -1.149 -0.938 0.749
C10 -0.740 -1.333 2.021
C11 -1.093 -0.590 3.143
C12 -1.862 0.559 3.004
C13 -2.276 0.961 1.738
C14 -1.919 0.217 0.620
H15 2.149 2.373 -1.284
H16 2.764 -0.373 -2.214
H17 3.355 0.373 -0.731
H18 1.007 0.325 0.239
H19 0.817 -1.693 -2.044
H20 -0.580 -2.763 -0.208
H21 -1.529 -1.698 -1.212
H22 -0.140 -2.227 2.133
H23 -0.771 -0.912 4.124
H24 -2.139 1.137 3.874
H25 -2.878 1.851 1.622
H26 -2.239 0.534 -0.366

C1CC1[C@H]1C[C@@H]1[C@H]1CO1:

Angles: C2–C1–C3 60°, C1–C2–C3 60°, C1–C3–C2 60°, C1–C3–C4 121°, C2–C3–C4 120°, C3–C4–C5 122°, C3–C4–C6 120°, C5–C4–C6 60°, C4–C5–C6 60°, C4–C6–C5 60°, C4–C6–C7 121°, C5–C6–C7 119°, C6–C7–C8 122°, C6–C7–O9 116°, C8–C7–O9 59°, C7–C8–O9 59°, C7–O9–C8 61°

atom x y z
C1 1.988 1.407 0.552
C2 2.454 0.177 1.283
C3 1.561 0.045 0.084
C4 0.153 -0.426 0.237
C5 -0.806 0.235 1.188
C6 -0.982 0.398 -0.298
C7 -2.140 -0.254 -0.969
C8 -1.961 -1.301 -1.973
O9 -2.368 -1.624 -0.638
H10 1.259 2.034 1.043
H11 2.705 1.940 -0.052
H12 3.491 -0.109 1.191
H13 2.006 -0.022 2.245
H14 2.043 -0.298 -0.822
H15 0.016 -1.496 0.151
H16 -0.478 1.090 1.760
H17 -1.506 -0.415 1.691
H18 -0.709 1.363 -0.705
H19 -3.051 0.334 -1.014
H20 -0.954 -1.611 -2.223
H21 -2.718 -1.465 -2.729

O=C(Nc1ccc([N+](=O)[O-])cc1)N[N+](=O)[O-]:

Double bonds: O1=C2, N8=O9, N14=O15
Aromatic bonds: C4:C5, C4:C12, C5:C6, C6:C7, C7:C11, C11:C12

Angles: O1–C2–N3 128°, O1–C2–N13 116°, N3–C2–N13 116°, C2–N3–C4 127°, N3–C4–C5 124°, N3–C4–C12 116°, C5–C4–C12 120°, C4–C5–C6 119°, C5–C6–C7 120°, C6–C7–N8 119°, C6–C7–C11 122°, N8–C7–C11 119°, C7–N8–O9 118°, C7–N8–O10 118°, O9–N8–O10 125°, C7–C11–C12 119°, C4–C12–C11 120°, C2–N13–N14 131°, N13–N14–O15 119°, N13–N14–O16 115°, O15–N14–O16 126°

atom x y z
O1 0.830 2.718 0.478
C2 -0.206 2.230 0.863
N3 -0.657 0.973 0.677
C4 -0.005 -0.059 -0.015
C5 1.247 0.084 -0.615
C6 1.807 -1.000 -1.279
C7 1.119 -2.199 -1.332
N8 1.722 -3.337 -2.031
O9 1.095 -4.387 -2.047
O10 2.811 -3.167 -2.558
C11 -0.124 -2.358 -0.739
C12 -0.683 -1.280 -0.080
N13 -1.058 3.089 1.609
N14 -2.292 2.875 2.169
O15 -2.800 1.767 2.060
O16 -2.773 3.830 2.738
H17 -1.560 0.773 1.086
H18 1.769 1.023 -0.566
H19 2.772 -0.919 -1.753
H20 -0.632 -3.308 -0.800
H21 -1.652 -1.379 0.389
H22 -0.730 4.032 1.746

CC(=N)OCB(O)O:

Double bond: C2=N3

Angles: C1–C2–N3 129°, C1–C2–O4 111°, N3–C2–O4 120°, C2–O4–C5 114°, O4–C5–B6 113°, C5–B6–O7 118°, C5–B6–O8 123°, O7–B6–O8 118°

atom x y z
C1 -0.203 1.095 -2.259
C2 0.144 0.625 -0.884
N3 1.195 0.025 -0.490
O4 -0.833 0.901 -0.014
C5 -0.562 0.453 1.329
B6 -0.128 -1.075 1.386
O7 -0.864 -1.971 0.672
O8 0.804 -1.553 2.263
H9 0.603 0.884 -2.956
H10 -0.401 2.164 -2.247
H11 -1.111 0.593 -2.592
H12 1.831 -0.135 -1.263
H13 -1.495 0.621 1.864
H14 0.203 1.102 1.760
H15 -0.534 -2.864 0.790
H16 1.352 -0.864 2.638

C=CCOCOCc1ccc(C)cc1:

Double bond: C1=C2
Aromatic bonds: C8:C9, C8:C14, C9:C10, C10:C11, C11:C13, C13:C14

Angles: C1–C2–C3 125°, C2–C3–O4 110°, C3–O4–C5 113°, O4–C5–O6 113°, C5–O6–C7 113°, O6–C7–C8 113°, C7–C8–C9 120°, C7–C8–C14 121°, C9–C8–C14 119°, C8–C9–C10 121°, C9–C10–C11 121°, C10–C11–C12 121°, C10–C11–C13 118°, C12–C11–C13 121°, C11–C13–C14 121°, C8–C14–C13 121°

atom x y z
C1 -1.411 1.359 -4.059
C2 -0.346 2.140 -3.904
C3 0.754 1.898 -2.927
O4 0.494 0.728 -2.177
C5 1.514 0.433 -1.267
O6 1.648 1.397 -0.261
C7 0.474 1.544 0.541
C8 0.113 0.292 1.287
C9 0.923 -0.169 2.325
C10 0.607 -1.338 3.002
C11 -0.527 -2.080 2.664
C12 -0.887 -3.324 3.426
C13 -1.328 -1.622 1.621
C14 -1.011 -0.451 0.939
H15 -1.538 0.468 -3.464
H16 -2.171 1.600 -4.788
H17 -0.230 3.031 -4.511
H18 1.710 1.791 -3.457
H19 0.856 2.761 -2.261
H20 2.485 0.402 -1.763
H21 1.257 -0.541 -0.852
H22 0.715 2.349 1.232
H23 -0.365 1.860 -0.084
H24 1.810 0.390 2.594
H25 1.246 -1.683 3.805
H26 -1.442 -4.021 2.801
H27 -1.510 -3.082 4.288
H28 0.004 -3.829 3.795
H29 -2.205 -2.188 1.335
H30 -1.637 -0.113 0.123